**Deprotonation enthalpies of COCC(N)CCN (computed, isolated molecules, 298.15 K, ±0.5 kcal/mol)**

ion formed: atom, deprotonation enthalpy (kcal/mol)
COCC([NH-])CCN: N, 385.3
COCC(N)CC[NH-]: N, 389.4